**Proton affinities, calculated (isolated molecules, 298.15 K, ±0.6 kcal/mol)**

O=C(O)C(Br)c1ccccc1

ion formed,atom,proton affinity (kcal/mol)
OC(=[OH+])C(Br)c1ccccc1,O,194.3

CC(=O)NC1CCSCC2CCSCC21

ion formed,atom,proton affinity (kcal/mol)
CC(=[OH+])NC1CCSCC2CCSCC21,O,218.8
CC(=O)NC1CCSCC2CC[SH+]CC21,S,205.3
CC(=O)NC1CC[SH+]CC2CCSCC21,S,201.2

CN(C)C12ONCC1CCC2Cc1cnnc2ccccc12

ion formed,atom,proton affinity (kcal/mol)
CN(C)C12ONCC1CCC2Cc1c[nH+]nc2ccccc12,N,236.8
CN(C)C12ONCC1CCC2Cc1cn[nH+]c2ccccc12,N,236.0
C[NH+](C)C12ONCC1CCC2Cc1cnnc2ccccc12,N,233.4
CN(C)C12O[NH2+]CC1CCC2Cc1cnnc2ccccc12,N,222.9

CCOC(=O)CS(C)(=O)=O

ion formed,atom,proton affinity (kcal/mol)
CCOC(=[OH+])CS(C)(=O)=O,O,201.4
CCOC(=O)CS(C)(=O)=[OH+],O,199.9